**Conformers (calculated, isolated molecules, atoms numbered as in the SMILES, hydrogens last, machine-learned potential, ±0.1 kcal/mol)**

CO[C@H]1N[C@H]2CS[C@H](N(C)C)[C@@H]2C[C@@H]1S(N)(=O)=O

conformer: shape | relative energy (kcal/mol)
1: C1-O2-C3-N4 72°; S7-C8-N9-C10 -58°; C13-C14-S15-N16 165°; C14-S15-N16-H38 -78°; O2 on C3 equatorial; C6 on C5 equatorial; C8 on C12 equatorial; S15 on C14 equatorial; hydrogen bond N16-H···O2 2.15 Å | 0.00
2: C1-O2-C3-N4 88°; S7-C8-N9-C10 -58°; C13-C14-S15-N16 162°; C14-S15-N16-H38 -78°; O2 on C3 equatorial; C6 on C5 equatorial; C8 on C12 equatorial; S15 on C14 equatorial; hydrogen bond N16-H···O2 2.15 Å | 2.22
3: C1-O2-C3-N4 89°; S7-C8-N9-C10 -58°; C13-C14-S15-N16 156°; C14-S15-N16-H38 -155°; O2 on C3 equatorial; C6 on C5 equatorial; C8 on C12 equatorial; S15 on C14 equatorial | 3.42
4: C1-O2-C3-N4 64°; S7-C8-N9-C10 -58°; C13-C14-S15-N16 64°; C14-S15-N16-H38 -122° | 3.62
5: C1-O2-C3-N4 75°; S7-C8-N9-C10 -58°; C13-C14-S15-N16 44°; C14-S15-N16-H38 128°; O2 on C3 equatorial; C6 on C5 equatorial; C8 on C12 equatorial; S15 on C14 equatorial | 3.86

C[S@](=O)CC[C@H]([SiH3])Br

1: C1-S2-C4-C5 172°; S2-C4-C5-C6 63°; C4-C5-C6-Si7 180° | 0.00
2: C1-S2-C4-C5 66°; S2-C4-C5-C6 163°; C4-C5-C6-Si7 -178° | 0.90
3: C1-S2-C4-C5 78°; S2-C4-C5-C6 81°; C4-C5-C6-Si7 -174° | 1.12
4: C1-S2-C4-C5 173°; S2-C4-C5-C6 178°; C4-C5-C6-Si7 -178° | 1.24
5: C1-S2-C4-C5 -180°; S2-C4-C5-C6 -68°; C4-C5-C6-Si7 -65° | 1.39

C[S@](=O)CC[C@@H]([SiH3])Br

1: C1-S2-C4-C5 170°; S2-C4-C5-C6 -80°; C4-C5-C6-Si7 174° | 0.00
2: C1-S2-C4-C5 173°; S2-C4-C5-C6 -175°; C4-C5-C6-Si7 177° | 0.02
3: C1-S2-C4-C5 100°; S2-C4-C5-C6 -67°; C4-C5-C6-Si7 180° | 0.65

CC(=O)Nc1ccccc1N

1: C1-C2-N4-C5 174°; C2-N4-C5-C6 -130°; C9-C10-N11-H20 138°; hydrogen bond N11-H···O3 1.93 Å | 0.00
2: C1-C2-N4-C5 -180°; C2-N4-C5-C6 17°; C9-C10-N11-H20 0° | 1.46
3: C1-C2-N4-C5 -9°; C2-N4-C5-C6 -97°; C9-C10-N11-H20 -158° | 1.68
4: C1-C2-N4-C5 -7°; C2-N4-C5-C6 -63°; C9-C10-N11-H20 25° | 2.26
5: C1-C2-N4-C5 2°; C2-N4-C5-C6 73°; C9-C10-N11-H20 -25° | 2.27

C[Si](C)(C)c1nc(/N=N/c2ccncn2)no1

1: C1-Si2-C5-N6 0°; N6-C7-N8-N9 -1°; N8-N9-C10-C11 149° | 0.00
2: C1-Si2-C5-N6 -168°; N6-C7-N8-N9 2°; N8-N9-C10-C11 -147° | 0.03
3: C1-Si2-C5-N6 -21°; N6-C7-N8-N9 -144°; N8-N9-C10-C11 29° | 0.58
4: C1-Si2-C5-N6 3°; N6-C7-N8-N9 145°; N8-N9-C10-C11 147° | 1.36

CC#C[C@]1(C#N)S[C@H]([P@](C)CCl)[C@H]1F

1: S7-C8-P9-C10 166°; C8-P9-C11-Cl12 50° | 0.00
2: S7-C8-P9-C10 57°; C8-P9-C11-Cl12 -83° | 0.70
3: S7-C8-P9-C10 -72°; C8-P9-C11-Cl12 62° | 1.30
4: S7-C8-P9-C10 178°; C8-P9-C11-Cl12 -72° | 1.33
5: S7-C8-P9-C10 -74°; C8-P9-C11-Cl12 173° | 1.62